Bond strengths of COC(O)(Cl)Cc1ccco1, computed (isolated molecules, 298.15 K, some bonds left out, ±0.5 kcal/mol)

bond: radicals formed, bond dissociation enthalpy (kcal/mol)
C-H: COC(O)(Cl)Cc1[c]cco1 + hydrogen atom ([H]), 120.4
C-H: COC(O)(Cl)Cc1cc[c]o1 + hydrogen atom ([H]), 120.3
C-H: COC(O)(Cl)Cc1c[c]co1 + hydrogen atom ([H]), 120.1
C-C: [CH2]C(O)(Cl)OC + [c]1ccco1, 114.6
C-O: CO[C](Cl)Cc1ccco1 + hydroxyl radical ([OH]), 101.0
C-H: [CH2]OC(O)(Cl)Cc1ccco1 + hydrogen atom ([H]), 99.6
C-O: methoxy radical (C[O]) + O[C](Cl)Cc1ccco1, 92.5
C-O: methyl radical ([CH3]) + [O]C(O)(Cl)Cc1ccco1, 89.2
C-H: COC(O)(Cl)[CH]c1ccco1 + hydrogen atom ([H]), 87.4
C-Cl: CO[C](O)Cc1ccco1 + chlorine atom ([Cl]), 86.8
C-C: CO[C](O)Cl + [CH2]c1ccco1, 75.3